**Proton affinities of COC(=O)C=CC=CC1CO1 (computed, gas phase, 298.15 K, machine-learned potential, ±0.02 eV)**

{"ion_formed": "COC(=[OH+])C=CC=CC1CO1", "atom": "O", "proton_affinity_ev": 8.934}
{"ion_formed": "C[OH+]C(=O)C=CC=CC1CO1", "atom": "O", "proton_affinity_ev": 8.075}